## Vibrations of CC[C@@H](Cl)[C@H]1CO1, C5H9ClO (computed, isolated molecules, harmonic)

Frequencies (harmonic, cm-1): 83, 102, 169, 212, 219, 301, 391, 429, 485, 691, 820, 851, 884, 930, 963, 1054, 1089, 1101, 1136, 1158, 1166, 1194, 1260, 1271, 1286, 1325, 1390, 1421, 1454, 1485, 1506, 1515, 1534, 3031, 3045, 3074, 3094, 3111, 3120, 3137, 3140, 3207
Zero-point energy: 3.647 eV
Entropy at 298.15 K (vibrations below 60 cm^-1 counted as 60): 368.6 J/(mol K)
Rotational constants (GHz): 3.100, 1.539, 1.102